Computed conformers (isolated molecules, atoms numbered as in the SMILES, hydrogens last, ±0.4 kJ/mol)

**CP(C)c1c(/C=N\O)cccc1C(=O)O**

{"conformer": "1", "shape": "C1-P2-C4-C5 -152°; C4-C5-C6-N7 -128°; C6-N7-O8-H23 177°; C11-C12-C13-O14 -129°; C12-C13-O15-H27 -175°", "relative_energy_kj_per_mol": 0.00}
{"conformer": "2", "shape": "C1-P2-C4-C5 -157°; C4-C5-C6-N7 143°; C6-N7-O8-H23 -177°; C11-C12-C13-O14 -133°; C12-C13-O15-H27 -175°", "relative_energy_kj_per_mol": 1.85}
{"conformer": "3", "shape": "C1-P2-C4-C5 -84°; C4-C5-C6-N7 -137°; C6-N7-O8-H23 177°; C11-C12-C13-O14 141°; C12-C13-O15-H27 177°", "relative_energy_kj_per_mol": 2.99}
{"conformer": "4", "shape": "C1-P2-C4-C5 157°; C4-C5-C6-N7 128°; C6-N7-O8-H23 -177°; C11-C12-C13-O14 -58°; C12-C13-O15-H27 -176°", "relative_energy_kj_per_mol": 5.07}
{"conformer": "5", "shape": "C1-P2-C4-C5 155°; C4-C5-C6-N7 -145°; C6-N7-O8-H23 177°; C11-C12-C13-O14 -47°; C12-C13-O15-H27 -177°", "relative_energy_kj_per_mol": 5.37}

**COCCSCc1ccc(C(F)(F)F)cc1**

{"conformer": "1", "shape": "C1-O2-C3-C4 -178°; O2-C3-C4-S5 70°; C3-C4-S5-C6 -79°; C4-S5-C6-C7 -60°; S5-C6-C7-C8 104°", "relative_energy_kj_per_mol": 0.00}
{"conformer": "2", "shape": "C1-O2-C3-C4 -179°; O2-C3-C4-S5 69°; C3-C4-S5-C6 -79°; C4-S5-C6-C7 -60°; S5-C6-C7-C8 -74°", "relative_energy_kj_per_mol": 0.05}
{"conformer": "3", "shape": "C1-O2-C3-C4 -178°; O2-C3-C4-S5 179°; C3-C4-S5-C6 -93°; C4-S5-C6-C7 59°; S5-C6-C7-C8 -107°", "relative_energy_kj_per_mol": 4.35}
{"conformer": "4", "shape": "C1-O2-C3-C4 180°; O2-C3-C4-S5 -180°; C3-C4-S5-C6 -74°; C4-S5-C6-C7 -60°; S5-C6-C7-C8 109°", "relative_energy_kj_per_mol": 5.75}
{"conformer": "5", "shape": "C1-O2-C3-C4 -84°; O2-C3-C4-S5 -77°; C3-C4-S5-C6 71°; C4-S5-C6-C7 59°; S5-C6-C7-C8 -130°", "relative_energy_kj_per_mol": 6.82}

**CC(C)[C@H](Cl)COC(F)(F)F**

{"conformer": "1", "shape": "C1-C2-C4-Cl5 64°; C2-C4-C6-O7 -58°; C4-C6-O7-C8 178°; C6-O7-C8-F9 179°", "relative_energy_kj_per_mol": 0.00}
{"conformer": "2", "shape": "C1-C2-C4-Cl5 63°; C2-C4-C6-O7 -53°; C4-C6-O7-C8 -99°; C6-O7-C8-F9 -63°", "relative_energy_kj_per_mol": 1.50}
{"conformer": "3", "shape": "C1-C2-C4-Cl5 -63°; C2-C4-C6-O7 52°; C4-C6-O7-C8 177°; C6-O7-C8-F9 60°", "relative_energy_kj_per_mol": 3.75}
{"conformer": "4", "shape": "C1-C2-C4-Cl5 64°; C2-C4-C6-O7 -166°; C4-C6-O7-C8 -169°; C6-O7-C8-F9 -178°", "relative_energy_kj_per_mol": 4.03}
{"conformer": "5", "shape": "C1-C2-C4-Cl5 -165°; C2-C4-C6-O7 -167°; C4-C6-O7-C8 -176°; C6-O7-C8-F9 61°", "relative_energy_kj_per_mol": 6.39}

**CC#C/C=N\C(=O)C[SiH3]**

{"conformer": "1", "shape": "C4-N5-C6-O7 78°; N5-C6-C8-Si9 86°", "relative_energy_kj_per_mol": 0.00}
{"conformer": "2", "shape": "C4-N5-C6-O7 86°; N5-C6-C8-Si9 -73°", "relative_energy_kj_per_mol": 3.11}
{"conformer": "3", "shape": "C4-N5-C6-O7 -82°; N5-C6-C8-Si9 83°", "relative_energy_kj_per_mol": 3.26}
{"conformer": "4", "shape": "C4-N5-C6-O7 -91°; N5-C6-C8-Si9 -145°", "relative_energy_kj_per_mol": 4.15}
{"conformer": "5", "shape": "C4-N5-C6-O7 -88°; N5-C6-C8-Si9 -140°", "relative_energy_kj_per_mol": 4.40}

**CSC(=O)CCC(=O)CC(C)=O**

{"conformer": "1", "shape": "C1-S2-C3-O4 0°; S2-C3-C5-C6 -159°; C3-C5-C6-C7 67°; C5-C6-C7-O8 2°; C6-C7-C9-C10 -93°", "relative_energy_kj_per_mol": 0.00}
{"conformer": "2", "shape": "C1-S2-C3-O4 -2°; S2-C3-C5-C6 171°; C3-C5-C6-C7 65°; C5-C6-C7-O8 41°; C6-C7-C9-C10 -177°", "relative_energy_kj_per_mol": 0.68}
{"conformer": "3", "shape": "C1-S2-C3-O4 -2°; S2-C3-C5-C6 171°; C3-C5-C6-C7 66°; C5-C6-C7-O8 44°; C6-C7-C9-C10 -62°", "relative_energy_kj_per_mol": 0.79}
{"conformer": "4", "shape": "C1-S2-C3-O4 -2°; S2-C3-C5-C6 174°; C3-C5-C6-C7 65°; C5-C6-C7-O8 41°; C6-C7-C9-C10 -61°", "relative_energy_kj_per_mol": 0.82}
{"conformer": "5", "shape": "C1-S2-C3-O4 -4°; S2-C3-C5-C6 157°; C3-C5-C6-C7 62°; C5-C6-C7-O8 -137°; C6-C7-C9-C10 -93°", "relative_energy_kj_per_mol": 2.74}

**CC#C[C@H]1C(=O)NC(=O)[C@@H]1C(C)=O**

{"conformer": "1", "shape": "C8-C10-C11-C12 77°", "relative_energy_kj_per_mol": 0.00}
{"conformer": "2", "shape": "C8-C10-C11-C12 77°", "relative_energy_kj_per_mol": 0.07}
{"conformer": "3", "shape": "C8-C10-C11-C12 77°", "relative_energy_kj_per_mol": 0.08}